## Vibrations (calculated, gas phase, harmonic)

### CC(C)c1c(CO)cnc(Cl)c1CO, C10H14ClNO2

Frequencies (harmonic, cm-1): 60, 74, 93, 117, 122, 160, 172, 196, 205, 218, 261, 284, 295, 325, 331, 374, 383, 402, 418, 497, 506, 550, 595, 648, 657, 757, 811, 817, 910, 937, 939, 968, 980, 984, 1004, 1057, 1071, 1116, 1149, 1160, 1187, 1195, 1244, 1251, 1276, 1304, 1354, 1374, 1382, 1391, 1404, 1413, 1426, 1428, 1436, 1478, 1494, 1499, 1510, 1515, 1526, 1533, 1598, 1617, 3034, 3043, 3045, 3053, 3097, 3105, 3110, 3120, 3131, 3148, 3165, 3193, 3817, 3835
Zero-point energy: 606 kJ/mol
Entropy at 298.15 K (vibrations below 60 cm^-1 counted as 60): 502.0 J/(mol K)
Rotational constants (GHz): 0.843, 0.488, 0.345

### COC(=O)[C@@H]1CO[C@H]1CCO, C7H12O4

Frequencies (harmonic, cm-1): 34, 68, 75, 110, 150, 151, 178, 233, 261, 292, 337, 418, 430, 506, 566, 619, 736, 792, 841, 880, 900, 966, 969, 1011, 1042, 1052, 1094, 1102, 1127, 1139, 1176, 1186, 1188, 1215, 1228, 1234, 1255, 1296, 1343, 1359, 1394, 1408, 1428, 1438, 1480, 1481, 1496, 1510, 1512, 1534, 1808, 3001, 3008, 3039, 3067, 3071, 3093, 3104, 3107, 3127, 3158, 3185, 3789
Zero-point energy: 507 kJ/mol
Entropy at 298.15 K (vibrations below 60 cm^-1 counted as 60): 446.9 J/(mol K)
Rotational constants (GHz): 1.285, 1.008, 0.614

### O=S(=O)(C1CCCCC1)[C@@H]1CCCNCC1, C12H23NO2S

Frequencies (harmonic, cm-1): 33, 58, 72, 124, 136, 158, 176, 207, 239, 254, 267, 277, 300, 318, 353, 368, 388, 420, 440, 465, 475, 497, 542, 586, 617, 708, 722, 766, 795, 816, 830, 854, 873, 884, 887, 895, 920, 934, 944, 992, 1038, 1041, 1052, 1055, 1062, 1090, 1109, 1117, 1124, 1140, 1152, 1168, 1172, 1189, 1218, 1229, 1249, 1276, 1289, 1299, 1302, 1311, 1322, 1326, 1334, 1344, 1352, 1360, 1373, 1382, 1390, 1393, 1396, 1398, 1401, 1404, 1421, 1480, 1486, 1488, 1489, 1494, 1496, 1504, 1505, 1508, 1514, 1522, 2963, 2980, 3010, 3018, 3019, 3026, 3042, 3045, 3046, 3051, 3058, 3066, 3072, 3078, 3082, 3089, 3094, 3097, 3098, 3101, 3108, 3123, 3561
Zero-point energy: 922 kJ/mol
Entropy at 298.15 K (vibrations below 60 cm^-1 counted as 60): 515.3 J/(mol K)
Rotational constants (GHz): 0.896, 0.313, 0.283

### COC(=O)[C@@H]1N[C@@H]1Cl, C4H6ClNO2

Frequencies (harmonic, cm-1): 54, 116, 156, 174, 202, 316, 379, 409, 446, 678, 699, 806, 862, 878, 938, 1039, 1078, 1120, 1172, 1186, 1193, 1220, 1258, 1308, 1344, 1433, 1485, 1498, 1508, 1795, 3070, 3154, 3188, 3191, 3203, 3468
Zero-point energy: 275 kJ/mol
Entropy at 298.15 K (vibrations below 60 cm^-1 counted as 60): 377.3 J/(mol K)
Rotational constants (GHz): 3.089, 1.140, 1.002

### C[Si](C)(C)c1cc(NN)cc2cccnc12, C12H17N3Si

Frequencies (harmonic, cm-1): 44, 65, 92, 106, 134, 145, 151, 167, 175, 182, 198, 205, 213, 232, 259, 287, 335, 367, 383, 434, 460, 518, 528, 568, 584, 613, 633, 662, 681, 684, 698, 707, 763, 773, 781, 796, 817, 838, 860, 865, 866, 889, 906, 922, 957, 987, 993, 1023, 1060, 1136, 1169, 1201, 1243, 1267, 1280, 1280, 1283, 1289, 1327, 1361, 1390, 1404, 1436, 1454, 1464, 1465, 1465, 1473, 1482, 1497, 1505, 1542, 1614, 1641, 1658, 1693, 3023, 3028, 3028, 3103, 3105, 3106, 3108, 3132, 3132, 3153, 3163, 3175, 3185, 3206, 3442, 3556, 3602
Zero-point energy: 711 kJ/mol
Entropy at 298.15 K (vibrations below 60 cm^-1 counted as 60): 545.7 J/(mol K)
Rotational constants (GHz): 0.569, 0.410, 0.259

### COc1ccc(C(=O)CCC(=O)C(=O)O)cc1, C12H12O5

Frequencies (harmonic, cm-1): 15, 30, 38, 73, 84, 107, 121, 135, 199, 241, 249, 259, 305, 308, 338, 392, 421, 425, 478, 492, 504, 547, 569, 611, 639, 655, 709, 723, 743, 761, 793, 823, 823, 858, 948, 960, 978, 1001, 1019, 1029, 1043, 1079, 1111, 1131, 1183, 1190, 1196, 1214, 1228, 1249, 1276, 1297, 1334, 1357, 1381, 1390, 1432, 1455, 1459, 1473, 1481, 1508, 1517, 1555, 1622, 1657, 1724, 1762, 1845, 3028, 3053, 3060, 3099, 3103, 3142, 3165, 3197, 3203, 3216, 3226, 3665
Zero-point energy: 590 kJ/mol
Entropy at 298.15 K (vibrations below 60 cm^-1 counted as 60): 533.9 J/(mol K)
Rotational constants (GHz): 1.594, 0.170, 0.164